Calculated proton affinity by substituent (gas phase, 298.15 K, machine-learned potential, ±0.5 kcal/mol):

substituent      molecule                      product                           proton affinity (kcal/mol)
mercapto         NC(=O)C1CCN(S)C(=O)C1         NC(=O)C1CCN(S)C(=[OH+])C1         223.4
acetoxy          CC(=O)ON1CCC(C(N)=O)CC1=O     CC(=O)ON1CCC(C(N)=O)CC1=[OH+]     220.9
trifluoromethyl  NC(=O)C1CCN(C(F)(F)F)C(=O)C1  NC(=O)C1CCN(C(F)(F)F)C(=[OH+])C1  211.1
amino            NC(=O)C1CCN(N)C(=O)C1         NC(=O)C1CCN(N)C(=[OH+])C1         227.0
methylsulfonyl   CS(=O)(=O)N1CCC(C(N)=O)CC1=O  CS(=O)(=O)N1CCC(C(N)=O)CC1=[OH+]  218.7
methoxycarbonyl  COC(=O)N1CCC(C(N)=O)CC1=O     COC(=O)N1CCC(C(N)=O)CC1=[OH+]     228.1
hydroxy          NC(=O)C1CCN(O)C(=O)C1         NC(=O)C1CCN(O)C(=[OH+])C1         216.3
tert-butyl       CC(C)(C)N1CCC(C(N)=O)CC1=O    CC(C)(C)N1CCC(C(N)=O)CC1=[OH+]    227.6